## Enthalpies of homolysis, computed (isolated molecules, 298.15 K, some bonds left out, ±2 kJ/mol)

### N#CCC(=O)C=O

bond	radicals formed	enthalpy of homolysis (kJ/mol)
C-C	[CH2]C#N + O=[C]C=O	303
C-C	N#CC[C]=O + formyl radical ([CH]=O)	305
C-H	N#CCC(=O)[C]=O + hydrogen atom ([H])	371
C-H	N#C[CH]C(=O)C=O + hydrogen atom ([H])	373
C-C	[C]#N + [CH2]C(=O)C=O	456

### C=Cc1cccnc1C(N)=O

bond	radicals formed	enthalpy of homolysis (kJ/mol)
C-C	C=Cc1[c]nccc1 + N[C]=O	402
C-H	C=[C]c1cccnc1C(N)=O + hydrogen atom ([H])	430
C-N	C=Cc1cccnc1[C]=O + amino radical ([NH2])	433
C-H	C=Cc1cc[c]nc1C(N)=O + hydrogen atom ([H])	452
C-H	[CH]=Cc1cccnc1C(N)=O + hydrogen atom ([H])	462
C-H	C=Cc1[c]ccnc1C(N)=O + hydrogen atom ([H])	468
C-H	C=Cc1c[c]cnc1C(N)=O + hydrogen atom ([H])	475
N-H	C=Cc1cccnc1C([NH])=O + hydrogen atom ([H])	483
C-C	vinyl radical ([CH]=C) + NC(=O)c1[c]cccn1	484

### CC(=O)NCC=Cc1cccc(C)c1

bond	radicals formed	enthalpy of homolysis (kJ/mol)
C-H	CC(=O)N[CH]C=Cc1cccc(C)c1 + hydrogen atom ([H])	317
C-N	CC([NH])=O + [CH2]C=Cc1cccc(C)c1	320
C-C	methyl radical ([CH3]) + Cc1cccc(C=CCN[C]=O)c1	368
C-H	[CH2]c1cccc(C=CCNC(C)=O)c1 + hydrogen atom ([H])	376
C-C	[CH2]NC(C)=O + [CH]=Cc1cccc(C)c1	395
C-N	acetyl radical (C[C]=O) + Cc1cccc(C=CC[NH])c1	405
C-H	[CH2]C(=O)NCC=Cc1cccc(C)c1 + hydrogen atom ([H])	412
C-H	CC(=O)NCC=[C]c1cccc(C)c1 + hydrogen atom ([H])	426
C-C	CC(=O)NCC=Cc1c[c]ccc1 + methyl radical ([CH3])	432
N-H	CC(=O)[N]CC=Cc1cccc(C)c1 + hydrogen atom ([H])	453
C-H	CC(=O)NC[C]=Cc1cccc(C)c1 + hydrogen atom ([H])	456
C-H	CC(=O)NCC=Cc1[c]c(C)ccc1 + hydrogen atom ([H])	469
C-H	CC(=O)NCC=Cc1c[c]cc(C)c1 + hydrogen atom ([H])	471
C-H	CC(=O)NCC=Cc1[c]ccc(C)c1 + hydrogen atom ([H])	471
C-H	CC(=O)NCC=Cc1cc[c]c(C)c1 + hydrogen atom ([H])	472
C-C	[CH]=CCNC(C)=O + Cc1c[c]ccc1	488

### Cc1sncc1CNN

bond	radicals formed	enthalpy of homolysis (kJ/mol)
C-N	[CH2]c1cnsc1C + [NH]N	233
N-N	Cc1sncc1C[NH] + amino radical ([NH2])	276
N-H	Cc1sncc1C[N]N + hydrogen atom ([H])	334
N-H	Cc1sncc1CN[NH] + hydrogen atom ([H])	341
C-H	Cc1sncc1[CH]NN + hydrogen atom ([H])	353
C-H	[CH2]c1sncc1CNN + hydrogen atom ([H])	371
C-C	Cc1[c]cns1 + [CH2]NN	415
C-C	methyl radical ([CH3]) + NNCc1[c]snc1	453
C-H	Cc1sn[c]c1CNN + hydrogen atom ([H])	459

### CC(=O)CC=NOC(=O)CCl

bond	radicals formed	enthalpy of homolysis (kJ/mol)
N-O	CC(=O)CC=[N] + [O]C(=O)CCl	219
C-C	acetyl radical (C[C]=O) + [CH2]C=NOC(=O)CCl	294
C-O	CC(=O)CC=N[O] + O=[C]CCl	300
C-Cl	[CH2]C(=O)ON=CCC(C)=O + chlorine atom ([Cl])	322
C-H	CC(=O)[CH]C=NOC(=O)CCl + hydrogen atom ([H])	356
C-C	CC(=O)CC=NO[C]=O + [CH2]Cl	360
C-C	methyl radical ([CH3]) + O=[C]CC=NOC(=O)CCl	363
C-H	CC(=O)CC=NOC(=O)[CH]Cl + hydrogen atom ([H])	384
C-C	[CH2]C(C)=O + [CH]=NOC(=O)CCl	386
C-H	[CH2]C(=O)CC=NOC(=O)CCl + hydrogen atom ([H])	403
C-H	CC(=O)C[C]=NOC(=O)CCl + hydrogen atom ([H])	444

### O=[N+]([O-])c1ccc(C2=CC2c2ccco2)cc1

bond	radicals formed	enthalpy of homolysis (kJ/mol)
C-H	O=[N+]([O-])c1ccc(C2=C[C]2c2ccco2)cc1 + hydrogen atom ([H])	363
C-H	O=[N+]([O-])c1ccc(C2=[C]C2c2ccco2)cc1 + hydrogen atom ([H])	443
C-C	O=[N+]([O-])c1ccc(C2=C[CH]2)cc1 + [c]1ccco1	443
C-H	O=[N+]([O-])c1c[c]c(C2=CC2c2ccco2)cc1 + hydrogen atom ([H])	479
C-C	O=[N+]([O-])c1cc[c]cc1 + [C]1=CC1c1ccco1	482
C-H	O=[N+]([O-])c1[c]cc(C2=CC2c2ccco2)cc1 + hydrogen atom ([H])	484
C-H	O=[N+]([O-])c1ccc(C2=CC2c2c[c]co2)cc1 + hydrogen atom ([H])	501
C-H	O=[N+]([O-])c1ccc(C2=CC2c2cc[c]o2)cc1 + hydrogen atom ([H])	502
C-H	O=[N+]([O-])c1ccc(C2=CC2c2[c]cco2)cc1 + hydrogen atom ([H])	502

### CC(=O)NC(C(C)=O)c1ccccc1

bond	radicals formed	enthalpy of homolysis (kJ/mol)
C-C	CC(=O)N[CH]c1ccccc1 + acetyl radical (C[C]=O)	284
C-N	CC([NH])=O + CC(=O)[CH]c1ccccc1	340
C-H	CC(=O)N[C](C(C)=O)c1ccccc1 + hydrogen atom ([H])	343
C-C	CC(=O)[CH]NC(C)=O + phenyl radical ([c]1ccccc1)	352
C-C	CC(=O)NC([C]=O)c1ccccc1 + methyl radical ([CH3])	370
C-C	methyl radical ([CH3]) + CC(=O)C(N[C]=O)c1ccccc1	373
C-H	[CH2]C(=O)C(NC(C)=O)c1ccccc1 + hydrogen atom ([H])	402
C-N	acetyl radical (C[C]=O) + CC(=O)C([NH])c1ccccc1	412
C-H	[CH2]C(=O)NC(C(C)=O)c1ccccc1 + hydrogen atom ([H])	412
N-H	CC(=O)[N]C(C(C)=O)c1ccccc1 + hydrogen atom ([H])	456
C-H	CC(=O)NC(C(C)=O)c1c[c]ccc1 + hydrogen atom ([H])	472
C-H	CC(=O)NC(C(C)=O)c1[c]cccc1 + hydrogen atom ([H])	472
C-H	CC(=O)NC(C(C)=O)c1cc[c]cc1 + hydrogen atom ([H])	472

### Cc1cccc(C(=O)OO)c1

bond	radicals formed	enthalpy of homolysis (kJ/mol)
O-O	Cc1cccc(C([O])=O)c1 + hydroxyl radical ([OH])	190
C-O	Cc1cccc([C]=O)c1 + [O]O	344
C-H	[CH2]c1cccc(C(=O)OO)c1 + hydrogen atom ([H])	377
O-H	Cc1cccc(C(=O)O[O])c1 + hydrogen atom ([H])	407
C-C	methyl radical ([CH3]) + O=C(OO)c1c[c]ccc1	435
C-H	Cc1[c]ccc(C(=O)OO)c1 + hydrogen atom ([H])	472
C-H	Cc1c[c]cc(C(=O)OO)c1 + hydrogen atom ([H])	473
C-H	Cc1[c]c(C(=O)OO)ccc1 + hydrogen atom ([H])	476
C-H	Cc1cc[c]c(C(=O)OO)c1 + hydrogen atom ([H])	478